Calculated conformers (isolated molecules, atoms numbered as in the SMILES, hydrogens last, machine-learned potential, ±0.004 eV)

CC(=O)N[C@@H]1CC[C@@](C)([N+](=O)[O-])[C@H]1C

| conformer | shape | energy above the lowest (eV) |
| --- | --- | --- |
| 1 | C1-C2-N4-C5 -177°; C2-N4-C5-C6 57°; C7-C8-N10-O11 48° | 0.000 |
| 2 | C1-C2-N4-C5 -180°; C2-N4-C5-C6 -143°; C7-C8-N10-O11 -147° | 0.074 |
| 3 | C1-C2-N4-C5 178°; C2-N4-C5-C6 62°; C7-C8-N10-O11 -168° | 0.102 |

CC(=O)N[C@@H]1CC[C@](C)([N+](=O)[O-])[C@@H]1C

| conformer | shape | energy above the lowest (eV) |
| --- | --- | --- |
| 1 | C1-C2-N4-C5 175°; C2-N4-C5-C6 -89°; C7-C8-N10-O11 135°; hydrogen bond N4-H···O12 2.08 Å | 0.000 |
| 2 | C1-C2-N4-C5 -172°; C2-N4-C5-C6 -138°; C7-C8-N10-O11 -42°; hydrogen bond N4-H···O11 2.13 Å | 0.004 |
| 3 | C1-C2-N4-C5 -179°; C2-N4-C5-C6 -146°; C7-C8-N10-O11 147°; hydrogen bond N4-H···O12 2.21 Å | 0.007 |
| 4 | C1-C2-N4-C5 180°; C2-N4-C5-C6 -144°; C7-C8-N10-O11 -37°; hydrogen bond N4-H···O11 2.22 Å | 0.008 |

CC(=O)N[C@@H]1CC[C@](C)([N+](=O)[O-])[C@H]1C

| conformer | shape | energy above the lowest (eV) |
| --- | --- | --- |
| 1 | C1-C2-N4-C5 -175°; C2-N4-C5-C6 -169°; C7-C8-N10-O11 -2° | 0.000 |
| 2 | C1-C2-N4-C5 -177°; C2-N4-C5-C6 -134°; C7-C8-N10-O11 77° | 0.021 |
| 3 | C1-C2-N4-C5 -178°; C2-N4-C5-C6 -141°; C7-C8-N10-O11 132° | 0.027 |
| 4 | C1-C2-N4-C5 178°; C2-N4-C5-C6 -139°; C7-C8-N10-O11 132° | 0.030 |
| 5 | C1-C2-N4-C5 -178°; C2-N4-C5-C6 -132°; C7-C8-N10-O11 78° | 0.083 |

CC(=O)CC[C@@](N)(O)CF

| conformer | shape | energy above the lowest (eV) |
| --- | --- | --- |
| 1 | C1-C2-C4-C5 -177°; C2-C4-C5-C6 85°; C4-C5-C6-N7 55°; C5-C6-N7-H18 -175°; C5-C6-O8-H20 170° | 0.000 |
| 2 | C1-C2-C4-C5 -72°; C2-C4-C5-C6 -53°; C4-C5-C6-N7 -45°; C5-C6-N7-H18 70°; C5-C6-O8-H20 -180° | 0.007 |
| 3 | C1-C2-C4-C5 -174°; C2-C4-C5-C6 74°; C4-C5-C6-N7 -88°; C5-C6-N7-H18 159°; C5-C6-O8-H20 79°; hydrogen bond N7-H···O3 2.03 Å | 0.012 |
| 4 | C1-C2-C4-C5 -179°; C2-C4-C5-C6 -175°; C4-C5-C6-N7 -61°; C5-C6-N7-H18 -170°; C5-C6-O8-H20 171° | 0.015 |
| 5 | C1-C2-C4-C5 -163°; C2-C4-C5-C6 83°; C4-C5-C6-N7 67°; C5-C6-N7-H18 35°; C5-C6-O8-H20 -156° | 0.051 |